Conformers, calculated (isolated molecules, atoms numbered as in the SMILES, hydrogens last, ±0.1 kcal/mol)

**O=Cc1cccc2cc([N+](=O)[O-])[nH]c12**

{"conformer": "1", "shape": "O1-C2-C3-C4 180°; C8-C9-N10-O11 -1°; hydrogen bond N13-H···O1 2.26 Å", "energy_above_the_lowest_kcal_per_mol": 0.00}
{"conformer": "2", "shape": "O1-C2-C3-C4 0°; C8-C9-N10-O11 -180°", "energy_above_the_lowest_kcal_per_mol": 5.84}

**O=Cc1cccc2cc[nH]c12**

{"conformer": "1", "shape": "O1-C2-C3-C4 180°; hydrogen bond N10-H···O1 2.23 Å", "energy_above_the_lowest_kcal_per_mol": 0.00}
{"conformer": "2", "shape": "O1-C2-C3-C4 0°", "energy_above_the_lowest_kcal_per_mol": 6.54}

**O=[N+]([O-])c1cccc2cc(CO)[nH]c12**

{"conformer": "1", "shape": "O1-N2-C4-C5 -179°; C9-C10-C11-O12 131°; C10-C11-O12-H21 -61°; hydrogen bond N13-H···O1 2.17 Å", "energy_above_the_lowest_kcal_per_mol": 0.00}
{"conformer": "2", "shape": "O1-N2-C4-C5 -1°; C9-C10-C11-O12 -143°; C10-C11-O12-H21 -170°; hydrogen bond N13-H···O3 2.18 Å", "energy_above_the_lowest_kcal_per_mol": 0.86}
{"conformer": "3", "shape": "O1-N2-C4-C5 180°; C9-C10-C11-O12 -16°; C10-C11-O12-H21 -58°; hydrogen bond N13-H···O1 2.14 Å", "energy_above_the_lowest_kcal_per_mol": 1.45}
{"conformer": "4", "shape": "O1-N2-C4-C5 0°; C9-C10-C11-O12 -55°; C10-C11-O12-H21 172°; hydrogen bond N13-H···O3 2.15 Å", "energy_above_the_lowest_kcal_per_mol": 3.20}